**Tautomeric equilibria (calculated, isolated molecules, 298.15 K, ±0.4 kcal/mol)**

tautomer A,tautomer B,ΔH (A to B) (kcal/mol),ΔG (A to B) (kcal/mol)
C=C(O)Oc1cncnc1,CC(=O)Oc1cncnc1,-26.0,-26.6
CCC=C(O)NCOC,CCCC(=O)NCOC,-24.8,-24.8
CCCC(O)=NCOC,CCCC(=O)NCOC,-12.3,-12.7
CCn1ccc(=N)[nH]1,CCn1ccc(N)n1,-22.5,-23.2
C=C(O)c1ccc(-c2ccc(OC)cc2)cc1,COc1ccc(-c2ccc(C(C)=O)cc2)cc1,-12.5,-12.9